Conformers (calculated, gas phase, atoms numbered as in the SMILES, hydrogens last, ±0.004 eV)

CC(=O)[C@@]1(N)CCC[C@@H]2[C@@H](C(F)(F)F)CN[C@@H]21:

conformer: shape | relative energy (eV)
1: C1-C2-C4-N5 162°; C2-C4-N5-H21 53°; C9-C10-C11-F12 56°; C2 on C4 equatorial; N5 on C4 axial; C10 on C9 axial; N16 on C17 equatorial | 0.000
2: C1-C2-C4-N5 -173°; C2-C4-N5-H21 -48°; C9-C10-C11-F12 176°; C2 on C4 equatorial; N5 on C4 axial; C10 on C9 axial; N16 on C17 equatorial | 0.028
3: C1-C2-C4-N5 -44°; C2-C4-N5-H21 171°; C9-C10-C11-F12 -64°; C2 on C4 axial; N5 on C4 equatorial; C10 on C9 equatorial; N16 on C17 axial | 0.040
4: C1-C2-C4-N5 71°; C2-C4-N5-H21 -160°; C9-C10-C11-F12 55°; C2 on C4 axial; N5 on C4 equatorial; C10 on C9 equatorial; N16 on C17 axial | 0.046
5: C1-C2-C4-N5 141°; C2-C4-N5-H21 38°; C9-C10-C11-F12 -64°; C2 on C4 axial; N5 on C4 equatorial; C10 on C9 equatorial; N16 on C17 axial | 0.070

CC(=O)[C@@]1(N)N(C)CCN1C#N:

1: C1-C2-C4-N5 150°; C2-C4-N5-H16 39° | 0.000
2: C1-C2-C4-N5 177°; C2-C4-N5-H16 -5°; hydrogen bond N5-H···O3 2.10 Å | 0.008
3: C1-C2-C4-N5 -18°; C2-C4-N5-H16 -179° | 0.012
4: C1-C2-C4-N5 153°; C2-C4-N5-H16 150°; hydrogen bond N5-H···O3 2.15 Å | 0.041
5: C1-C2-C4-N5 0°; C2-C4-N5-H16 53° | 0.136

CC(=O)[C@@]1(N)S[C@@]2([Si](C)(C)CCl)CC[C@H]2[C@@H]([N+](=O)[O-])[C@@H]1Br:

1: C1-C2-C4-N5 165°; C2-C4-N5-H25 -74°; S6-C7-Si8-C9 43°; C7-Si8-C11-Cl12 -65°; C15-C16-N17-O18 -92°; C2 on C4 equatorial; N5 on C4 axial; Si8 on C7 axial; C13 on C7 axial; C14 on C15 axial; N17 on C16 equatorial; Br21 on C20 equatorial | 0.000
2: C1-C2-C4-N5 166°; C2-C4-N5-H25 50°; S6-C7-Si8-C9 73°; C7-Si8-C11-Cl12 74°; C15-C16-N17-O18 84°; C2 on C4 equatorial; N5 on C4 axial; Si8 on C7 axial; C13 on C7 axial; C14 on C15 axial; N17 on C16 equatorial; Br21 on C20 equatorial | 0.042
3: C1-C2-C4-N5 168°; C2-C4-N5-H25 57°; S6-C7-Si8-C9 -175°; C7-Si8-C11-Cl12 83°; C15-C16-N17-O18 -90°; C2 on C4 equatorial; N5 on C4 axial; Si8 on C7 axial; C13 on C7 axial; C14 on C15 axial; N17 on C16 equatorial; Br21 on C20 equatorial | 0.054
4: C1-C2-C4-N5 -29°; C2-C4-N5-H25 167°; S6-C7-Si8-C9 -178°; C7-Si8-C11-Cl12 -175°; C15-C16-N17-O18 80° | 0.150

CC(=O)[C@@]1(N)S[C@]2([Si](C)(C)CCl)CC[C@@H]2[C@H]([N+](=O)[O-])[C@@H]1Br:

1: C1-C2-C4-N5 -32°; C2-C4-N5-H25 178°; S6-C7-Si8-C9 -32°; C7-Si8-C11-Cl12 58°; C15-C16-N17-O18 84°; hydrogen bond N5-H···O19 2.06 Å | 0.000
2: C1-C2-C4-N5 -40°; C2-C4-N5-H25 -178°; S6-C7-Si8-C9 174°; C7-Si8-C11-Cl12 -179°; C15-C16-N17-O18 -179°; C2 on C4 axial; N5 on C4 equatorial; Si8 on C7 axial; C13 on C7 axial; C14 on C15 axial; N17 on C16 equatorial; Br21 on C20 axial | 0.002
3: C1-C2-C4-N5 -43°; C2-C4-N5-H25 62°; S6-C7-Si8-C9 175°; C7-Si8-C11-Cl12 -178°; C15-C16-N17-O18 -179°; C2 on C4 axial; N5 on C4 equatorial; Si8 on C7 axial; C13 on C7 axial; C14 on C15 axial; N17 on C16 equatorial; Br21 on C20 axial | 0.004
4: C1-C2-C4-N5 85°; C2-C4-N5-H25 -176°; S6-C7-Si8-C9 -175°; C7-Si8-C11-Cl12 57°; C15-C16-N17-O18 174°; C2 on C4 axial; N5 on C4 equatorial; Si8 on C7 axial; C13 on C7 axial; C14 on C15 axial; N17 on C16 equatorial; Br21 on C20 axial | 0.046
5: C1-C2-C4-N5 -39°; C2-C4-N5-H25 179°; S6-C7-Si8-C9 177°; C7-Si8-C11-Cl12 -178°; C15-C16-N17-O18 -180°; C2 on C4 axial; N5 on C4 equatorial; Si8 on C7 axial; C13 on C7 axial; C14 on C15 axial; N17 on C16 equatorial; Br21 on C20 axial | 0.047